Relaxed molecules, computed positions (bohr). Atoms in the order of the SMILES, hydrogens last

# CN(C)CS(=O)(=O)O

atom  x (bohr)  y (bohr)  z (bohr)
C1    -1.788    1.902     1.788
N2    -1.968    -0.074    -0.107
C3    -2.343    0.922     -2.643
C4    -0.159    -2.040    0.112
S5    3.160     -1.229    -0.203
O6    4.592     -3.518    -0.252
O7    3.439     0.654     -2.096
O8    3.768     0.116     2.432
H9    -0.183    3.175     1.476
H10   -1.595    1.056     3.653
H11   -3.519    3.012     1.746
H12   -0.819    2.172     -3.259
H13   -2.495    -0.639    -3.975
H14   -4.117    1.967     -2.668
H15   -0.426    -3.444    -1.373
H16   -0.284    -2.973    1.946
H17   4.743     -1.061    3.427

# CC[C@@H](COC(C)=O)C(=O)O

atom  x (bohr)  y (bohr)  z (bohr)
C1    -3.483    4.362     2.066
C2    -0.762    3.772     1.346
C3    -0.388    1.021     0.545
C4    2.357     0.572     -0.168
O5    2.771     -1.994    -0.939
C6    2.132     -2.529    -3.347
C7    2.588     -5.263    -3.923
O8    1.308     -0.985    -4.801
C9    -1.064    -0.719    2.701
O10   -0.080    -0.678    4.753
O11   -2.921    -2.354    2.101
H12   -3.700    6.354     2.531
H13   -4.070    3.268     3.708
H14   -4.766    3.925     0.515
H15   -0.170    4.974     -0.220
H16   0.490     4.168     2.937
H17   -1.587    0.587     -1.072
H18   2.906     1.844     -1.686
H19   3.568     0.838     1.470
H20   4.538     -5.751    -3.495
H21   2.175     -5.625    -5.895
H22   1.377     -6.418    -2.727
H23   -3.210    -3.368    3.594

C3 [C@@H]: H17, C4, C9 clockwise seen from C2